**Heats of reaction (calculated, gas phase, 298.15 K, ±3 kJ/mol)**

reaction,type,reaction enthalpy (kJ/mol)
CC(=O)NCC(=O)Cl + methane (C) -> ethane (CC) + O=CNCC(=O)Cl,exchange of groups with methane,38.9
CC(=O)NCC(=O)Cl + water (O) -> CC(=O)NCC(=O)O + hydrogen chloride (Cl),hydrolysis of the acyl chloride,-43.7
C=C(C=Cc1ccncc1)COC + bromine (BrBr) -> C=C(COC)C(Br)C(Br)c1ccncc1,addition of bromine to the C=C bond,-87.1
C=C(C=Cc1ccncc1)COC + methane (C) -> C=CC(=C)COC + Cc1ccncc1,exchange of groups with methane,31.2
C#CCCC(CN)C(C)C + hydrogen ([H][H]) -> C=CCCC(CN)C(C)C,hydrogenation of the C#C bond to C=C,-162.5
C#CCCC(CN)C(C)C + chlorine (ClCl) -> C#CC(Cl)CC(CN)C(C)C + hydrogen chloride (Cl),chlorination of a saturated carbon,-111.7
C#CCCC(O)C(O)OC(C)=O -> C#CCCC(=O)C(O)OC(C)=O + hydrogen ([H][H]),loss of hydrogen from the alcohol,83.1
2-(2-hydroxyethyl)furan (OCCc1ccco1) + chlorine (ClCl) -> OCCc1cc(Cl)co1 + hydrogen chloride (Cl),chlorination of the aromatic ring,-108.7
2-(2-hydroxyethyl)furan (OCCc1ccco1) + methane (C) -> 2-ethylfuran (CCc1ccco1) + methanol (CO),exchange of groups with methane,27.9
COC(O)(C[SiH3])c1ccc(C(F)(F)F)cc1 + chlorine (ClCl) -> COC(O)(C[SiH3])c1ccc(C(F)(F)F)cc1Cl + hydrogen chloride (Cl),chlorination of the aromatic ring,-109.2
COC(O)(C[SiH3])c1ccc(C(F)(F)F)cc1 + chlorine (ClCl) -> COC(O)(C[SiH3])c1ccc(C(F)(F)F)c(Cl)c1 + hydrogen chloride (Cl),chlorination of the aromatic ring,-109.6